**Proton affinities (computed, isolated molecules, 298.15 K, from a machine-learned potential, ±1.9 kJ/mol)**

CC(=O)C1C=COC=C1

ion formed,atom,proton affinity (kJ/mol)
CC(=[OH+])C1C=COC=C1,O,849.0
CC(=O)C1C=C[OH+]C=C1,O,737.2

CC1C=COC=C1

ion formed,atom,proton affinity (kJ/mol)
CC1C=C[OH+]C=C1,O,751.4

CCC1C=COC=C1

ion formed,atom,proton affinity (kJ/mol)
CCC1C=C[OH+]C=C1,O,754.4

CN(C)C1C=COC=C1

ion formed,atom,proton affinity (kJ/mol)
C[NH+](C)C1C=COC=C1,N,971.3
CN(C)C1C=C[OH+]C=C1,O,745.0

COC1C=COC=C1

ion formed,atom,proton affinity (kJ/mol)
COC1C=C[OH+]C=C1,O,727.9

COCC1C=COC=C1

ion formed,atom,proton affinity (kJ/mol)
C[OH+]CC1C=COC=C1,O,837.3

CS(=O)C1C=COC=C1

ion formed,atom,proton affinity (kJ/mol)
CS(=[OH+])C1C=COC=C1,O,906.2

CSC1C=COC=C1

ion formed,atom,proton affinity (kJ/mol)
C[SH+]C1C=COC=C1,S,857.5
CSC1C=C[OH+]C=C1,O,733.8

ClC1C=COC=C1

ion formed,atom,proton affinity (kJ/mol)
ClC1C=C[OH+]C=C1,O,705.7

ClCC1C=COC=C1

ion formed,atom,proton affinity (kJ/mol)
ClCC1C=C[OH+]C=C1,O,755.2

FC(F)C1C=COC=C1

ion formed,atom,proton affinity (kJ/mol)
FC(F)C1C=C[OH+]C=C1,O,726.1